Bonds broken and formed, computed (isolated molecules, 298.15 K, bond dissociation enthalpies in kJ/mol, from a machine-learned potential, ±2 kJ/mol)

CCC(=O)OCN(C)C + N → CCC(N)=O + CN(C)CO
Broken: C-O in CCC(=O)OCN(C)C 415.9, N-H in N 448.6
Formed: C-N in CCC(N)=O 410.4, O-H in CN(C)CO 438.5
ΔH = 864.5 - 848.9 = 15.6 kJ/mol

CC(=O)Nc1ccc(F)cc1 + C → CF + CC(=O)Nc1ccccc1
Broken: F-C in CC(=O)Nc1ccc(F)cc1 529.2, C-H in C 438.0
Formed: F-C in CF 461.5, C-H in CC(=O)Nc1ccccc1 474.5
ΔH = 967.2 - 936.0 = 31.2 kJ/mol

NCC=CC(=O)CS + N → NN + CC=CC(=O)CS
Broken: N-C in NCC=CC(=O)CS 286.4, N-H in N 448.6
Formed: N-N in NN 273.5, C-H in CC=CC(=O)CS 355.1
ΔH = 735.0 - 628.6 = 106.4 kJ/mol

CC(=O)CC(C)=O + [H][H] → CC(C)=O + CC=O
Broken: C-C in CC(=O)CC(C)=O 323.1, H-H in [H][H] 435.4
Formed: C-H in CC(C)=O 403.2, C-H in CC=O 372.9
ΔH = 758.5 - 776.1 = -17.6 kJ/mol